Tautomers, computed (isolated molecules, 298.15 K, ±0.018 eV)

{"tautomer_a": "C=c1ncc(=C(N)O)s1", "tautomer_b": "Cc1ncc(C(N)=O)s1", "delta_h_a_to_b_ev": -1.521, "delta_g_a_to_b_ev": -1.548}
{"tautomer_a": "C=C1NC=C(C(=N)O)S1", "tautomer_b": "Cc1ncc(C(N)=O)s1", "delta_h_a_to_b_ev": -1.363, "delta_g_a_to_b_ev": -1.388}
{"tautomer_a": "C=C1N=CC(C(=N)O)S1", "tautomer_b": "Cc1ncc(C(N)=O)s1", "delta_h_a_to_b_ev": -1.386, "delta_g_a_to_b_ev": -1.438}
{"tautomer_a": "C=C1NC=C(F)C=C1N", "tautomer_b": "Cc1ncc(F)cc1N", "delta_h_a_to_b_ev": -1.089, "delta_g_a_to_b_ev": -1.083}
{"tautomer_a": "CC1=NC=C(F)CC1=N", "tautomer_b": "Cc1ncc(F)cc1N", "delta_h_a_to_b_ev": -1.156, "delta_g_a_to_b_ev": -1.125}
{"tautomer_a": "C=C1NC=C(F)CC1=N", "tautomer_b": "Cc1ncc(F)cc1N", "delta_h_a_to_b_ev": -1.465, "delta_g_a_to_b_ev": -1.449}
{"tautomer_a": "C=C1NC=CC(N=O)N1", "tautomer_b": "Cc1nccc(NO)n1", "delta_h_a_to_b_ev": -1.923, "delta_g_a_to_b_ev": -1.912}
{"tautomer_a": "C=C1N=CC=C(NO)N1", "tautomer_b": "Cc1nccc(NO)n1", "delta_h_a_to_b_ev": -1.225, "delta_g_a_to_b_ev": -1.233}
{"tautomer_a": "Cc1nccc(=NO)[nH]1", "tautomer_b": "Cc1nccc(NO)n1", "delta_h_a_to_b_ev": -0.040, "delta_g_a_to_b_ev": -0.054}
{"tautomer_a": "CC1=NC(N=O)C=CN1", "tautomer_b": "Cc1nccc(NO)n1", "delta_h_a_to_b_ev": -1.379, "delta_g_a_to_b_ev": -1.382}
{"tautomer_a": "C=C1NC=CN1C(C)C", "tautomer_b": "Cc1nccn1C(C)C", "delta_h_a_to_b_ev": -1.157, "delta_g_a_to_b_ev": -1.158}
{"tautomer_a": "C=C1NC=CN=C1NN", "tautomer_b": "Cc1nccnc1NN", "delta_h_a_to_b_ev": -0.831, "delta_g_a_to_b_ev": -0.830}
{"tautomer_a": "C=C1NC=CNC1=NN", "tautomer_b": "Cc1nccnc1NN", "delta_h_a_to_b_ev": -0.910, "delta_g_a_to_b_ev": -0.892}
{"tautomer_a": "CC1=C(N=N)NC=CN1", "tautomer_b": "Cc1nccnc1NN", "delta_h_a_to_b_ev": -1.144, "delta_g_a_to_b_ev": -1.154}
{"tautomer_a": "Cc1ncc[nH]c1=NN", "tautomer_b": "Cc1nccnc1NN", "delta_h_a_to_b_ev": -0.364, "delta_g_a_to_b_ev": -0.334}